## Isomers, computed (gas phase, 298.15 K)

### C6H9NO3 (±0.8 kJ/mol)

isomer	ΔH relative to the lowest isomer listed (kJ/mol)
NC(=O)[C@@H]1C[C@H](C(=O)O)C1	0.0
NC(=O)[C@@H]1C[C@@H](C(=O)O)C1	0.1

### C12H9ClN2O (±3 kJ/mol)

isomer	ΔH relative to the lowest isomer listed (kJ/mol)
NC(=O)c1ncccc1-c1ccc(Cl)cc1	0.0
CC(=O)c1ccnc(-c2ccc(Cl)cc2)n1	44.0
Clc1ccc(-c2nccc([C@H]3CO3)n2)cc1	162.6